Effects of one substituent (calculated, gas phase, 298.15 K, from a machine-learned potential, ±0.02 eV):

Bond dissociation enthalpy:

substituent	molecule	product	bond dissociation enthalpy (eV)
H	CCC(O)Cl	[CH2]C + O[CH]Cl	3.821
chloro	OC(Cl)CCCl	O[CH]Cl + [CH2]CCl	3.823
fluoromethyl	OC(Cl)CCCF	O[CH]Cl + [CH2]CCF	3.835
carboxymethyl	O=C(O)CCCC(O)Cl	[CH2]CCC(=O)O + O[CH]Cl	3.864
2-oxopropyl	CC(=O)CCCC(O)Cl	[CH2]CCC(C)=O + O[CH]Cl	3.871
4-chlorophenyl	OC(Cl)CCc1ccc(Cl)cc1	O[CH]Cl + [CH2]Cc1ccc(Cl)cc1	3.883

Proton affinity:

substituent	molecule	product	proton affinity (eV)
fluoro	NC(F)C(=O)NCC(F)(F)F	NC(F)C(=[OH+])NCC(F)(F)F	8.909
carboxy	NC(C(=O)O)C(=O)NCC(F)(F)F	NC(C(=O)O)C(=[OH+])NCC(F)(F)F	9.028
acetoxy	CC(=O)OC(N)C(=O)NCC(F)(F)F	CC(=O)OC(N)C(=[OH+])NCC(F)(F)F	9.189
vinyl	C=CC(N)C(=O)NCC(F)(F)F	C=CC(N)C(=[OH+])NCC(F)(F)F	9.204
methoxy	COC(N)C(=O)NCC(F)(F)F	COC(N)C(=[OH+])NCC(F)(F)F	9.278
cyclopropyl	NC(C(=O)NCC(F)(F)F)C1CC1	NC(C(=[OH+])NCC(F)(F)F)C1CC1	9.397
dimethylamino	CN(C)C(N)C(=O)NCC(F)(F)F	CN(C)C(N)C(=[OH+])NCC(F)(F)F	9.413
phenyl	NC(C(=O)NCC(F)(F)F)c1ccccc1	NC(C(=[OH+])NCC(F)(F)F)c1ccccc1	9.456